## Heats of reaction, computed (gas phase, 298.15 K, ±3 kJ/mol)

reaction: type, ΔH (kJ/mol), Gibbs energy of reaction (kJ/mol)
C=CCNC=CCC(=O)O + Cl (hydrogen chloride) ⇌ C=CCNCC(Cl)CC(=O)O: addition of hydrogen chloride to the C=C bond, -37.9, 8.3
C=CCNC=CCC(=O)O + C (methane) ⇌ C=CCNC=C + CCC(=O)O (propionic acid): exchange of groups with methane, 19.0, 6.3
C=CCNC=CCC(=O)O + [H][H] (hydrogen) ⇌ C=CCNCCCC(=O)O: hydrogenation of the C=C bond, -94.4, -56.4
C=CCNC=CCC(=O)O + CO (methanol) ⇌ C=CCNC=CCC(=O)OC + O (water): esterification with methanol, -18.1, -14.0
C=CCNC=CCC(C)=O + BrBr (bromine) ⇌ C=CCNC(Br)C(Br)CC(C)=O: addition of bromine to the C=C bond, -125.8, -77.6
C=CCNC=CCC(C)=O + Cl (hydrogen chloride) ⇌ CC(=O)CC=CNCC(C)Cl: addition of hydrogen chloride to the C=C bond, -77.3, -32.0
C=CCNC=CCC(C)=O + [H][H] (hydrogen) ⇌ CCCNC=CCC(C)=O: hydrogenation of the C=C bond, -127.2, -91.9
C=CCNC=CCC(C)=O + CO (methanol) ⇌ C=CCNC=CCC(C)(O)OC: addition of methanol to the carbonyl group, -37.3, 19.7
C=CCNC=CCCO + ClCl (chlorine) ⇌ C=CC(Cl)NC=CCCO + Cl (hydrogen chloride): chlorination of a saturated carbon, -133.5, -131.3
C=CCNC=CCCO + BrBr (bromine) ⇌ C=CCNC(Br)C(Br)CCO: addition of bromine to the C=C bond, -117.4, -73.1
C=CCNC=CCCO + [H][H] (hydrogen) ⇌ C=CCNCCCCO: hydrogenation of the C=C bond, -101.1, -60.5
C=CCNC=CCCO + BrBr (bromine) ⇌ OCCC=CNCC(Br)CBr: addition of bromine to the C=C bond, -124.3, -76.3
C=CCNC=CCO + Br (hydrogen bromide) ⇌ C=CCNC(Br)CCO: addition of hydrogen bromide to the C=C bond, -83.3, -35.8
C=CCNC=CCO + ClCl (chlorine) ⇌ C=CCNC=CC(O)Cl + Cl (hydrogen chloride): chlorination of a saturated carbon, -140.8, -138.0
C=CCNC=CCO + [H][H] (hydrogen) ⇌ C=CCNCCCO: hydrogenation of the C=C bond, -106.0, -64.1
C=CCNC=CCO + [H][H] (hydrogen) ⇌ CCCNC=CCO: hydrogenation of the C=C bond, -127.4, -90.7
C=CCNC=CCOC + C=CC=C (1,3-butadiene) ⇌ COCC=CNCC1CC=CCC1: Diels-Alder reaction with 1,3-butadiene, -161.0, -99.5
C=CCNC=CCOC + Br (hydrogen bromide) ⇌ C=CCNC(Br)CCOC: addition of hydrogen bromide to the C=C bond, -81.5, -37.2
C=CCNC=CCOC + Br (hydrogen bromide) ⇌ COCC=CNCCCBr: addition of hydrogen bromide to the C=C bond, -70.7, -25.5
C=CCNC=CCOC + BrBr (bromine) ⇌ COCC=CNCC(Br)CBr: addition of bromine to the C=C bond, -124.7, -76.1
C=CCNC=CCc1ccccc1 + O (water) ⇌ CC(O)CNC=CCc1ccccc1: addition of water to the C=C bond, -56.6, -9.0
C=CCNC=CCc1ccccc1 + [H][H] (hydrogen) ⇌ CCCNC=CCc1ccccc1: hydrogenation of the C=C bond, -125.8, -91.1
C=CCNC=CCc1ccccc1 + Br (hydrogen bromide) ⇌ C=CCNCC(Br)Cc1ccccc1: addition of hydrogen bromide to the C=C bond, -53.6, -7.7
C=CCNC=CCc1ccccc1 + C (methane) ⇌ C=CCNC=CC + Cc1ccccc1 (toluene): exchange of groups with methane, 15.8, 0.0